Calculated conformers (gas phase, atoms numbered as in the SMILES, hydrogens last, machine-learned potential, ±0.004 eV)

C=CCSC(=O)CNC(C)=O:

| conformer | shape | relative energy (eV) |
| --- | --- | --- |
| 1 | C1-C2-C3-S4 -112°; C2-C3-S4-C5 82°; C3-S4-C5-O6 6°; S4-C5-C7-N8 -173°; C5-C7-N8-C9 177° | 0.000 |
| 2 | C1-C2-C3-S4 -116°; C2-C3-S4-C5 -80°; C3-S4-C5-O6 -1°; S4-C5-C7-N8 177°; C5-C7-N8-C9 179° | 0.003 |
| 3 | C1-C2-C3-S4 -116°; C2-C3-S4-C5 -81°; C3-S4-C5-O6 -1°; S4-C5-C7-N8 180°; C5-C7-N8-C9 172° | 0.003 |
| 4 | C1-C2-C3-S4 -116°; C2-C3-S4-C5 -81°; C3-S4-C5-O6 -2°; S4-C5-C7-N8 174°; C5-C7-N8-C9 -175° | 0.004 |
| 5 | C1-C2-C3-S4 114°; C2-C3-S4-C5 153°; C3-S4-C5-O6 0°; S4-C5-C7-N8 179°; C5-C7-N8-C9 -180° | 0.028 |

C=CCSC(=O)COC:

| conformer | shape | relative energy (eV) |
| --- | --- | --- |
| 1 | C1-C2-C3-S4 115°; C2-C3-S4-C5 155°; C3-S4-C5-O6 0°; S4-C5-C7-O8 16°; C5-C7-O8-C9 84° | 0.000 |
| 2 | C1-C2-C3-S4 115°; C2-C3-S4-C5 80°; C3-S4-C5-O6 3°; S4-C5-C7-O8 -176°; C5-C7-O8-C9 74° | 0.031 |
| 3 | C1-C2-C3-S4 116°; C2-C3-S4-C5 82°; C3-S4-C5-O6 0°; S4-C5-C7-O8 180°; C5-C7-O8-C9 -74° | 0.032 |
| 4 | C1-C2-C3-S4 116°; C2-C3-S4-C5 159°; C3-S4-C5-O6 3°; S4-C5-C7-O8 -170°; C5-C7-O8-C9 71° | 0.060 |